Conformers of C[C@@H]1C[C@@H](/C=C/c2cnco2)C1, computed (isolated molecules, atoms numbered as in the SMILES, hydrogens last, machine-learned potential, ±0.1 kcal/mol)

conformer	shape	ΔE (kcal/mol)
1	C3-C4-C5-C6 -128°; C5-C6-C7-C8 180°	0.00
2	C3-C4-C5-C6 -132°; C5-C6-C7-C8 180°	0.24
3	C3-C4-C5-C6 -129°; C5-C6-C7-C8 -6°	1.44
4	C3-C4-C5-C6 -6°; C5-C6-C7-C8 6°	2.17
5	C3-C4-C5-C6 51°; C5-C6-C7-C8 1°	3.54